**Conformers (computed, gas phase, atoms numbered as in the SMILES, hydrogens last, ±0.1 kcal/mol)**

C=C[C@H](O)C[C@@H](C=C)C(C)(C)C

conformer	shape	ΔE (kcal/mol)
1	C1-C2-C3-O4 -2°; C2-C3-O4-H17 -70°; C2-C3-C5-C6 56°; C3-C5-C6-C7 67°; C5-C6-C7-C8 -119°	0.00
2	C1-C2-C3-O4 -133°; C2-C3-O4-H17 165°; C2-C3-C5-C6 172°; C3-C5-C6-C7 47°; C5-C6-C7-C8 -123°	0.51
3	C1-C2-C3-O4 126°; C2-C3-O4-H17 -56°; C2-C3-C5-C6 -175°; C3-C5-C6-C7 71°; C5-C6-C7-C8 21°	1.98
4	C1-C2-C3-O4 -111°; C2-C3-O4-H17 46°; C2-C3-C5-C6 -83°; C3-C5-C6-C7 67°; C5-C6-C7-C8 -125°	2.18

C=C[C@H](CC(=O)O)C[C@H](O)C=C

conformer	shape	ΔE (kcal/mol)
1	C1-C2-C3-C4 -125°; C2-C3-C4-C5 169°; C3-C4-C5-O6 -10°; C4-C5-O7-H19 178°; C2-C3-C8-C9 -76°	0.00
2	C1-C2-C3-C4 123°; C2-C3-C4-C5 -67°; C3-C4-C5-O6 -71°; C4-C5-O7-H19 -179°; C2-C3-C8-C9 -175°; hydrogen bond O10-H···O6 1.99 Å	0.12
3	C1-C2-C3-C4 -121°; C2-C3-C4-C5 170°; C3-C4-C5-O6 -19°; C4-C5-O7-H19 177°; C2-C3-C8-C9 -60°	0.76
4	C1-C2-C3-C4 -115°; C2-C3-C4-C5 -69°; C3-C4-C5-O6 12°; C4-C5-O7-H19 -179°; C2-C3-C8-C9 -175°	1.26
5	C1-C2-C3-C4 7°; C2-C3-C4-C5 68°; C3-C4-C5-O6 36°; C4-C5-O7-H19 -177°; C2-C3-C8-C9 -160°	1.39

C=C[C@H](CC(=O)O)C[C@@H](O)C=C

conformer	shape	ΔE (kcal/mol)
1	C1-C2-C3-C4 -117°; C2-C3-C4-C5 -66°; C3-C4-C5-O6 1°; C4-C5-O7-H19 -179°; C2-C3-C8-C9 174°	0.00
2	C1-C2-C3-C4 12°; C2-C3-C4-C5 166°; C3-C4-C5-O6 -16°; C4-C5-O7-H19 178°; C2-C3-C8-C9 -63°	0.29
3	C1-C2-C3-C4 -114°; C2-C3-C4-C5 169°; C3-C4-C5-O6 -22°; C4-C5-O7-H19 177°; C2-C3-C8-C9 -59°	0.47
4	C1-C2-C3-C4 -108°; C2-C3-C4-C5 69°; C3-C4-C5-O6 33°; C4-C5-O7-H19 -178°; C2-C3-C8-C9 -57°	0.80
5	C1-C2-C3-C4 -123°; C2-C3-C4-C5 175°; C3-C4-C5-O6 -19°; C4-C5-O7-H19 178°; C2-C3-C8-C9 66°	0.93